**Computed proton affinities (gas phase, 298.15 K, from a machine-learned potential, ±1.9 kJ/mol)**

O=C(CBr)OO:

ion formed	atom	proton affinity (kJ/mol)
OOC(=[OH+])CBr	O	768

O=C(CC(F)(F)F)OO:

ion formed	atom	proton affinity (kJ/mol)
OOC(=[OH+])CC(F)(F)F	O	749

O=C(CC1CC1)OO:

ion formed	atom	proton affinity (kJ/mol)
OOC(=[OH+])CC1CC1	O	807